# Calculated electron affinities of radicals (isolated molecules, 298.15 K, ±0.02 eV)

radical	anion	electron affinity (eV)
CC(=C[CH]C(=O)O)CO	CC(=C[CH-]C(=O)O)CO	1.971
COCC[C](C(=O)O)C(F)(F)F	COCC[C-](C(=O)O)C(F)(F)F	2.649
O=[N+]([O-])N1CCC([S])CC1	O=[N+]([O-])N1CCC([S-])CC1	2.674
CCc1cnccc1[O]	CCc1cnccc1[O-]	2.927
COCCC(C([O])=O)C(F)(F)F	COCCC(C(=O)[O-])C(F)(F)F	3.918
CC(=CCC([O])=O)CO	CC(=CCC(=O)[O-])CO	3.919